**Computed effects of one substituent (gas phase, 298.15 K, from a machine-learned potential, ±2 kJ/mol)**

**Bond dissociation enthalpy**

substituent	molecule	product	bond dissociation enthalpy (kJ/mol)
ethyl	CCCNC(=O)NC[N+](=O)[O-]	CCCNC(=O)N[CH][N+](=O)[O-] + [H]	364.5
cyclopropyl	O=C(NCC1CC1)NC[N+](=O)[O-]	O=C(N[CH][N+](=O)[O-])NCC1CC1 + [H]	364.6
methyl	CCNC(=O)NC[N+](=O)[O-]	CCNC(=O)N[CH][N+](=O)[O-] + [H]	364.7
isopropyl	CC(C)CNC(=O)NC[N+](=O)[O-]	CC(C)CNC(=O)N[CH][N+](=O)[O-] + [H]	365.2
tert-butyl	CC(C)(C)CNC(=O)NC[N+](=O)[O-]	CC(C)(C)CNC(=O)N[CH][N+](=O)[O-] + [H]	365.8
acetyl	CC(=O)CNC(=O)NC[N+](=O)[O-]	CC(=O)CNC(=O)N[CH][N+](=O)[O-] + [H]	366.1
phenyl	O=C(NCc1ccccc1)NC[N+](=O)[O-]	O=C(N[CH][N+](=O)[O-])NCc1ccccc1 + [H]	366.4
chloro	O=C(NCCl)NC[N+](=O)[O-]	O=C(N[CH][N+](=O)[O-])NCCl + [H]	367.8
mercapto	O=C(NCS)NC[N+](=O)[O-]	O=C(N[CH][N+](=O)[O-])NCS + [H]	368.4
aminomethyl	NCCNC(=O)NC[N+](=O)[O-]	NCCNC(=O)N[CH][N+](=O)[O-] + [H]	368.8
trifluoromethyl	O=C(NC[N+](=O)[O-])NCC(F)(F)F	O=C(N[CH][N+](=O)[O-])NCC(F)(F)F + [H]	369.7
amino	NCNC(=O)NC[N+](=O)[O-]	NCNC(=O)N[CH][N+](=O)[O-] + [H]	370.1
benzyl	O=C(NCCc1ccccc1)NC[N+](=O)[O-]	O=C(N[CH][N+](=O)[O-])NCCc1ccccc1 + [H]	371.4
cyano	N#CCNC(=O)NC[N+](=O)[O-]	N#CCNC(=O)N[CH][N+](=O)[O-] + [H]	371.5
methoxy	COCNC(=O)NC[N+](=O)[O-]	COCNC(=O)N[CH][N+](=O)[O-] + [H]	372.9
acetoxy	CC(=O)OCNC(=O)NC[N+](=O)[O-]	CC(=O)OCNC(=O)N[CH][N+](=O)[O-] + [H]	373.5
ethynyl	C#CCNC(=O)NC[N+](=O)[O-]	C#CCNC(=O)N[CH][N+](=O)[O-] + [H]	375.9
methylsulfonyl	CS(=O)(=O)CNC(=O)NC[N+](=O)[O-]	CS(=O)(=O)CNC(=O)N[CH][N+](=O)[O-] + [H]	376.2
carboxy	O=C(O)CNC(=O)NC[N+](=O)[O-]	O=C(O)CNC(=O)N[CH][N+](=O)[O-] + [H]	377.4
methylthio	CSCNC(=O)NC[N+](=O)[O-]	CSCNC(=O)N[CH][N+](=O)[O-] + [H]	380.2

substituent	molecule	product	bond dissociation enthalpy (kJ/mol)
methylsulfonyl	CC(=O)CCCS(C)(=O)=O	CC(=O)C[CH]CS(C)(=O)=O + [H]	406.0
2-hydroxyethyl	CC(=O)CCCCCO	CC(=O)C[CH]CCCO + [H]	407.6
benzyl	CC(=O)CCCCc1ccccc1	CC(=O)C[CH]CCc1ccccc1 + [H]	408.5
tert-butyl	CC(=O)CCCC(C)(C)C	CC(=O)C[CH]CC(C)(C)C + [H]	410.5
hydroxymethyl	CC(=O)CCCCO	CC(=O)C[CH]CCO + [H]	411.6
isopropyl	CC(=O)CCCC(C)C	CC(=O)C[CH]CC(C)C + [H]	413.0
H	CCCC(C)=O	C[CH]CC(C)=O + [H]	413.8
cyclopropyl	CC(=O)CCCC1CC1	CC(=O)C[CH]CC1CC1 + [H]	414.3
cyanomethyl	CC(=O)CCCCC#N	CC(=O)C[CH]CCC#N + [H]	414.5
methoxymethyl	COCCCCC(C)=O	COCC[CH]CC(C)=O + [H]	414.7
phenyl	CC(=O)CCCc1ccccc1	CC(=O)C[CH]Cc1ccccc1 + [H]	414.9
acetamido	CC(=O)CCCNC(C)=O	CC(=O)C[CH]CNC(C)=O + [H]	415.0
mercapto	CC(=O)CCCS	CC(=O)C[CH]CS + [H]	415.1
ethyl	CCCCCC(C)=O	CCC[CH]CC(C)=O + [H]	415.1
carboxymethyl	CC(=O)CCCCC(=O)O	CC(=O)C[CH]CCC(=O)O + [H]	416.0
trifluoromethyl	CC(=O)CCCC(F)(F)F	CC(=O)C[CH]CC(F)(F)F + [H]	418.8
amino	CC(=O)CCCN	CC(=O)C[CH]CN + [H]	420.4

**Oxidation of the C(=O)-H group with hydrogen peroxide with OO**

substituent	molecule	product	reaction enthalpy (kJ/mol)
amino	C=C(C)C(C=O)CN	C=C(C)C(CN)C(=O)O + O	-373.2
4-cyanophenyl	C=C(C)C(C=O)Cc1ccc(C#N)cc1	C=C(C)C(Cc1ccc(C#N)cc1)C(=O)O + O	-368.9
vinyl	C=CCC(C=O)C(=C)C	C=CCC(C(=C)C)C(=O)O + O	-367.0
H	C=C(C)C(C)C=O	C=C(C)C(C)C(=O)O + O	-366.6
chloro	C=C(C)C(C=O)CCl	C=C(C)C(CCl)C(=O)O + O	-365.9
difluoromethyl	C=C(C)C(C=O)CC(F)F	C=C(C)C(CC(F)F)C(=O)O + O	-365.0